Conformers of C[S@](=O)[C@@H](O)C[SiH3], computed (gas phase, atoms numbered as in the SMILES, hydrogens last, ±0.4 kJ/mol)

{"conformer": "1", "shape": "C1-S2-C4-O5 69°; S2-C4-O5-H12 38°; S2-C4-C6-Si7 -169°; hydrogen bond O5-H···O3 2.02 Å", "relative_energy_kj_per_mol": 0.00}
{"conformer": "2", "shape": "C1-S2-C4-O5 69°; S2-C4-O5-H12 40°; S2-C4-C6-Si7 -55°; hydrogen bond O5-H···O3 2.04 Å", "relative_energy_kj_per_mol": 3.32}
{"conformer": "3", "shape": "C1-S2-C4-O5 70°; S2-C4-O5-H12 39°; S2-C4-C6-Si7 72°; hydrogen bond O5-H···O3 2.03 Å", "relative_energy_kj_per_mol": 3.83}
{"conformer": "4", "shape": "C1-S2-C4-O5 157°; S2-C4-O5-H12 -45°; S2-C4-C6-Si7 -169°; hydrogen bond O5-H···O3 2.17 Å", "relative_energy_kj_per_mol": 5.15}
{"conformer": "5", "shape": "C1-S2-C4-O5 151°; S2-C4-O5-H12 -41°; S2-C4-C6-Si7 -79°; hydrogen bond O5-H···O3 2.08 Å", "relative_energy_kj_per_mol": 8.69}